Reaction enthalpies from bond strengths, computed (gas phase, 298.15 K, bond dissociation enthalpies in kcal/mol, ±0.6 kcal/mol)

BrCOc1cccc(-c2ccccc2)c1 + Cl (hydrogen chloride) → ClCOc1cccc(-c2ccccc2)c1 + Br (hydrogen bromide); broken C-Br in BrCOc1cccc(-c2ccccc2)c1 68.7, Cl-H in Cl (hydrogen chloride) 103.0; formed C-Cl in ClCOc1cccc(-c2ccccc2)c1 82.8, Br-H in Br (hydrogen bromide) 87.2; ΔH 171.7 - 170.0 = 1.7 kcal/mol

C#CCOc1cccc(C#C)c1 + ClCl (chlorine) → C#Cc1cccc(OC(Cl)C#C)c1 + Cl (hydrogen chloride); broken C-H in C#CCOc1cccc(C#C)c1 86.6, Cl-Cl in ClCl (chlorine) 57.8; formed C-Cl in C#Cc1cccc(OC(Cl)C#C)c1 68.9, H-Cl in Cl (hydrogen chloride) 103.0; ΔH 144.4 - 171.9 = -27.5 kcal/mol

C#CCOc1cccc(C(N)=O)c1 + S (hydrogen sulfide) → C#CCS + NC(=O)c1cccc(O)c1; broken C-O in C#CCOc1cccc(C(N)=O)c1 53.5, S-H in S (hydrogen sulfide) 90.9; formed C-S in C#CCS 61.5, O-H in NC(=O)c1cccc(O)c1 88.6; ΔH 144.4 - 150.1 = -5.7 kcal/mol

C#CCOc1cccc(C=C)c1 + CCl (chloromethane) → C#CCOc1cccc(C)c1 + C=CCl (vinyl chloride); broken C-C in C#CCOc1cccc(C=C)c1 116.0, C-Cl in CCl (chloromethane) 83.6; formed C-C in C#CCOc1cccc(C)c1 103.1, C-Cl in C=CCl (vinyl chloride) 94.6; ΔH 199.6 - 197.7 = 1.9 kcal/mol

C#CCOc1cccc(CC)c1 + CCl (chloromethane) → C (methane) + C#CCOc1ccc(Cl)c(CC)c1; broken H-C in C#CCOc1cccc(CC)c1 113.6, C-Cl in CCl (chloromethane) 83.6; formed H-C in C (methane) 104.7, C-Cl in C#CCOc1ccc(Cl)c(CC)c1 98.0; ΔH 197.2 - 202.7 = -5.5 kcal/mol

C#CCOc1cccc(CN)c1 + Cl (hydrogen chloride) → C#CC(Cl)Oc1cccc(CN)c1 + [H][H] (hydrogen); broken C-H in C#CCOc1cccc(CN)c1 86.1, Cl-H in Cl (hydrogen chloride) 103.0; formed C-Cl in C#CC(Cl)Oc1cccc(CN)c1 68.9, H-H in [H][H] (hydrogen) 104.1; ΔH 189.1 - 173.0 = 16.1 kcal/mol